Calculated positions (bohr), molecules relaxed and distorted. Atoms in the order of the SMILES, hydrogens last

C[S@](=O)C1=C[C@H]2CC[C@@H]1C2

Relaxed:
atom x y z
C1 -3.433 -1.696 -4.634
S2 -3.585 1.022 -2.595
O3 -3.237 3.268 -4.225
C4 -0.707 0.472 -1.023
C5 1.235 2.097 -1.021
C6 3.059 1.185 0.983
C7 1.752 1.752 3.554
C8 -0.522 -0.099 3.563
C9 -0.235 -1.499 1.001
C10 2.658 -1.688 0.810
H11 -5.137 -1.680 -5.779
H12 -3.358 -3.404 -3.490
H13 -1.759 -1.513 -5.813
H14 1.319 3.855 -2.049
H15 4.984 1.878 0.836
H16 1.174 3.720 3.698
H17 3.041 1.348 5.108
H18 -0.385 -1.436 5.121
H19 -2.337 0.861 3.701
H20 -1.309 -3.245 0.848
H21 3.293 -2.475 -0.980
H22 3.492 -2.719 2.388

0.1661 hartree higher:
atom x y z
C1 -3.333 -1.778 -4.646
S2 -3.387 0.974 -2.547
O3 -3.226 3.356 -4.225
C4 -0.920 0.716 -0.936
C5 1.395 2.097 -1.064
C6 3.301 0.890 0.906
C7 1.759 1.692 3.677
C8 -0.666 -0.199 3.493
C9 -0.512 -1.502 0.825
C10 2.464 -1.467 0.791
H11 -5.031 -1.701 -5.764
H12 -3.024 -3.315 -3.487
H13 -1.689 -1.709 -5.901
H14 1.353 3.758 -1.828
H15 5.111 1.903 0.997
H16 1.158 3.553 3.773
H17 2.973 1.258 5.187
H18 -0.230 -1.356 4.829
H19 -2.341 0.662 3.716
H20 -1.245 -3.351 0.847
H21 2.931 -2.574 -0.982
H22 3.509 -2.758 2.636

N#C/N=C/C=C/C=O

0.1232 hartree higher:
atom x y z
N1 -3.696 7.660 0.750
C2 -3.308 5.235 0.879
N3 -2.575 3.128 1.209
C4 -0.947 2.123 0.167
C5 -0.121 -0.746 0.450
C6 1.687 -2.022 -0.751
C7 2.260 -4.621 -0.357
O8 3.799 -5.740 -1.299
H9 0.270 2.950 -1.083
H10 -1.340 -1.523 1.605
H11 3.069 -1.072 -2.099
H12 0.874 -5.436 0.976

Relaxed:
atom x y z
N1 -3.542 7.597 0.597
C2 -3.054 5.468 0.817
N3 -2.655 2.988 1.205
C4 -0.778 1.959 0.053
C5 -0.272 -0.707 0.409
C6 1.659 -1.873 -0.750
C7 2.130 -4.586 -0.357
O8 3.843 -5.714 -1.364
H9 0.462 3.027 -1.196
H10 -1.529 -1.724 1.664
H11 2.931 -0.883 -2.010
H12 0.806 -5.552 0.933

CSC(=O)CCC(=O)Cc1ccccc1

Relaxed:
atom x y z
C1 7.423 -7.066 0.996
S2 6.135 -5.286 3.587
C3 3.922 -3.451 1.889
O4 3.609 -3.668 -0.366
C5 2.464 -1.595 3.502
C6 0.475 -0.251 1.940
C7 1.681 1.447 -0.031
O8 3.642 2.544 0.396
C9 0.286 1.750 -2.513
C10 -2.408 2.575 -2.103
C11 -2.911 4.994 -1.181
C12 -5.377 5.771 -0.729
C13 -7.381 4.132 -1.194
C14 -6.902 1.720 -2.115
C15 -4.427 0.948 -2.563
H16 5.930 -8.102 0.046
H17 8.344 -5.804 -0.333
H18 8.790 -8.369 1.802
H19 1.631 -2.607 5.094
H20 3.811 -0.237 4.269
H21 -0.686 0.950 3.151
H22 -0.792 -1.593 1.029
H23 1.325 3.109 -3.654
H24 0.331 -0.084 -3.459
H25 -1.354 6.272 -0.819
H26 -5.738 7.651 -0.018
H27 -9.301 4.736 -0.846
H28 -8.449 0.441 -2.489
H29 -4.059 -0.929 -3.286

0.1679 hartree higher:
atom x y z
C1 7.389 -6.880 1.034
S2 6.162 -5.270 3.487
C3 4.053 -3.540 1.803
O4 3.329 -3.930 -0.350
C5 2.603 -1.498 3.404
C6 0.466 -0.314 2.119
C7 1.639 1.272 0.105
O8 3.638 2.558 0.247
C9 0.289 1.736 -2.485
C10 -2.249 2.733 -1.980
C11 -2.716 5.069 -1.411
C12 -5.159 5.754 -0.528
C13 -7.293 4.276 -1.235
C14 -6.688 1.726 -2.107
C15 -4.355 0.936 -2.566
H16 5.943 -8.299 0.098
H17 8.318 -6.053 -0.465
H18 8.791 -8.396 1.875
H19 1.562 -2.547 5.053
H20 3.888 -0.292 4.285
H21 -0.938 0.901 3.064
H22 -0.895 -1.766 0.890
H23 1.054 3.237 -3.612
H24 0.178 -0.153 -3.431
H25 -1.438 6.125 -0.941
H26 -5.794 7.691 0.141
H27 -9.017 4.647 -0.919
H28 -8.597 0.455 -2.548
H29 -3.949 -0.907 -3.360

F/C=C\C=C\c1ccccc1

0.2160 hartree higher:
atom x y z
F1 -7.880 1.960 1.615
C2 -7.705 -0.614 2.158
C3 -5.622 -1.875 1.515
C4 -3.294 -0.334 0.584
C5 -0.952 -1.653 0.470
C6 1.372 -0.355 -0.200
C7 1.518 2.050 -0.678
C8 4.052 3.275 -1.219
C9 5.821 2.175 -1.604
C10 5.911 -0.945 -1.284
C11 3.237 -1.961 -0.788
H12 -9.611 -1.551 2.752
H13 -5.460 -4.030 1.749
H14 -3.458 1.793 0.427
H15 -0.896 -3.527 0.435
H16 0.163 3.537 -0.322
H17 4.045 5.341 -1.454
H18 7.906 2.737 -1.877
H19 7.357 -2.217 -1.571
H20 3.278 -3.872 -0.509

Relaxed:
atom x y z
F1 -8.047 1.867 1.869
C2 -7.749 -0.653 1.966
C3 -5.525 -1.735 1.494
C4 -3.247 -0.374 0.837
C5 -1.039 -1.546 0.374
C6 1.354 -0.344 -0.308
C7 1.618 2.269 -0.629
C8 3.933 3.307 -1.280
C9 6.038 1.766 -1.626
C10 5.805 -0.830 -1.314
C11 3.482 -1.870 -0.665
H12 -9.470 -1.628 2.455
H13 -5.458 -3.774 1.616
H14 -3.389 1.664 0.731
H15 -0.988 -3.592 0.511
H16 0.008 3.501 -0.372
H17 4.101 5.331 -1.522
H18 7.839 2.585 -2.132
H19 7.424 -2.047 -1.577
H20 3.306 -3.893 -0.427